Reaction enthalpies from bond strengths, calculated (gas phase, 298.15 K, bond dissociation enthalpies in kJ/mol, ±2 kJ/mol)

Cn1cnc(C(=O)O)n1 + Cl (hydrogen chloride) -> Cn1nc(C(=O)O)nc1Cl + [H][H] (hydrogen): ΔH 76.7 kJ/mol
  broken: C-H in Cn1cnc(C(=O)O)n1 499.1, Cl-H in Cl (hydrogen chloride) 431.1
  formed: C-Cl in Cn1nc(C(=O)O)nc1Cl 418.1, H-H in [H][H] (hydrogen) 435.4